Computed bonds broken and formed (gas phase, 298.15 K, bond dissociation enthalpies in kJ/mol, machine-learned potential, ±3 kJ/mol)

O=C(C=C(O)c1ccc(F)cc1)CC(F)(F)F + hydrogen bromide (Br) → O=C(Br)CC(F)(F)F + C=C(O)c1ccc(F)cc1
Broken: C-C in O=C(C=C(O)c1ccc(F)cc1)CC(F)(F)F 465.6, Br-H in hydrogen bromide (Br) 364.7
Formed: C-Br in O=C(Br)CC(F)(F)F 283.8, C-H in C=C(O)c1ccc(F)cc1 475.8
ΔH = 830.3 - 759.6 = 70.7 kJ/mol